# Tautomeric equilibria (calculated, isolated molecules, 298.15 K, ±0.8 kcal/mol)

tautomer A: tautomer B | ΔH (A to B) (kcal/mol) | ΔG (A to B) (kcal/mol)
CCOc1cc(N(C(=O)c2ccnnn2)C(CCCN)N=O)c[nH]1: CCOc1cc(N(C(=O)c2ccnnn2)C(CCCN)=NO)c[nH]1 | -17.3 | -16.6
C=C(O)N(C)COc1ccccc1: CC(=O)N(C)COc1ccccc1 | -24.2 | -24.2